Computed reaction enthalpies from bond strengths (gas phase, 298.15 K, bond dissociation enthalpies in kcal/mol, machine-learned potential, ±0.5 kcal/mol)

CC(=O)CC(C)CF + S -> CS + CC(CF)CC=O; broken C-C in CC(=O)CC(C)CF 85.0, S-H in S 90.9; formed C-S in CS 74.4, C-H in CC(CF)CC=O 89.5; ΔH 175.9 - 163.9 = 12.0 kcal/mol